Relaxed molecules: computed positions (Å); atoms in the order of the SMILES, hydrogens last

atom x y z
B1 -1.577 0.582 0.844
C2 -0.737 0.902 -0.424
C3 0.530 0.131 -0.704
C4 1.415 -0.315 0.426
C5 0.627 -1.327 -0.359
H6 -2.564 1.220 1.044
H7 -1.289 -0.269 1.628
H8 -1.432 0.810 -1.271
H9 -0.530 1.980 -0.393
H10 1.051 0.423 -1.606
H11 2.484 -0.281 0.285
H12 1.080 -0.101 1.431
H13 1.163 -1.978 -1.031
H14 -0.223 -1.779 0.133

Bonds of each atom but hydrogen, with their lengths:
B1: C2 1.554, H6 1.192, H7 1.192
C2: B1 1.554, C3 1.509, H8 1.099, H9 1.098
C3: C2 1.509, C4 1.503, C5 1.501, H10 1.082
C4: C3 1.503, C5 1.504, H11 1.079, H12 1.081
C5: C3 1.501, C4 1.504, H13 1.078, H14 1.081

SMILES: BCC1CC1

---

atom x y z
Cl1 0.097 -0.677 -4.760
C2 0.209 -0.349 -3.062
C3 -0.779 -0.829 -2.209
C4 -0.688 -0.560 -0.852
C5 0.377 0.183 -0.337
C6 0.451 0.466 1.146
C7 0.496 -0.772 2.004
C8 -0.510 -0.743 2.896
C9 -1.291 0.484 2.700
C10 -0.754 1.190 1.690
C11 1.351 0.650 -1.212
C12 1.276 0.388 -2.577
H13 -1.602 -1.403 -2.608
H14 -1.451 -0.927 -0.178
H15 1.347 1.068 1.336
H16 1.239 -1.546 1.887
H17 -0.721 -1.494 3.642
H18 -2.156 0.762 3.282
H19 -1.103 2.132 1.297
H20 2.183 1.228 -0.829
H21 2.033 0.752 -3.256

Bonds of each atom but hydrogen, with their lengths:
Cl1: C2 1.733
C2: Cl1 1.733, C3 1.391, C12 1.385
C3: C2 1.391, C4 1.386, H13 1.080
C4: C3 1.386, C5 1.397, H14 1.082
C5: C4 1.397, C6 1.512, C11 1.390
C6: C5 1.512, C7 1.507, C10 1.507, H15 1.096
C7: C6 1.507, C8 1.345, H16 1.079
C8: C7 1.345, C9 1.468, H17 1.079
C9: C8 1.468, C10 1.344, H18 1.079
C10: C6 1.507, C9 1.344, H19 1.079
C11: C5 1.390, C12 1.392, H20 1.083
C12: C2 1.385, C11 1.392, H21 1.080

Double bonds: C7=C8, C9=C10
Aromatic bonds: C2:C3, C2:C12, C3:C4, C4:C5, C5:C11, C11:C12

SMILES: Clc1ccc(C2C=CC=C2)cc1

---

atom x y z
C1 -1.136 -0.574 -4.733
C2 -0.849 -0.331 -3.279
C3 -1.247 0.862 -2.668
C4 -0.988 1.103 -1.329
C5 -0.317 0.148 -0.556
C6 -0.042 0.394 0.863
C7 0.447 -0.519 1.845
C8 0.505 0.215 2.981
C9 0.942 -0.069 4.379
N10 2.116 0.675 4.822
O11 0.091 1.471 2.731
N12 -0.251 1.580 1.387
C13 0.081 -1.041 -1.160
C14 -0.183 -1.276 -2.505
H15 -0.836 -1.576 -5.030
H16 -0.600 0.139 -5.361
H17 -2.199 -0.461 -4.945
H18 -1.769 1.609 -3.250
H19 -1.303 2.026 -0.865
H20 0.701 -1.556 1.728
H21 0.121 0.156 5.060
H22 1.146 -1.135 4.461
H23 1.935 1.669 4.759
H24 2.897 0.486 4.206
H25 0.606 -1.791 -0.584
H26 0.134 -2.206 -2.957

Bonds of each atom but hydrogen, with their lengths:
C1: C2 1.502, H15 1.087, H16 1.091, H17 1.090
C2: C1 1.502, C3 1.398, C14 1.391
C3: C2 1.398, C4 1.385, H18 1.081
C4: C3 1.385, C5 1.400, H19 1.080
C5: C4 1.400, C6 1.466, C13 1.392
C6: C5 1.466, C7 1.427, N12 1.313
C7: C6 1.427, C8 1.354, H20 1.074
C8: C7 1.354, C9 1.492, O11 1.346
C9: C8 1.492, N10 1.459, H21 1.090, H22 1.088
N10: C9 1.459, H23 1.012, H24 1.012
O11: C8 1.346, N12 1.391
N12: C6 1.313, O11 1.391
C13: C5 1.392, C14 1.391, H25 1.082
C14: C2 1.391, C13 1.391, H26 1.082

Aromatic bonds: C2:C3, C2:C14, C3:C4, C4:C5, C5:C13, C6:C7, C6:N12, C7:C8, C8:O11, O11:N12, C13:C14

SMILES: Cc1ccc(-c2cc(CN)on2)cc1

---

atom x y z
C1 -2.425 -1.418 -2.413
C2 -2.496 -0.134 -2.765
O3 -1.574 0.844 -2.572
C4 -0.363 0.471 -1.914
C5 -0.597 0.251 -0.449
C6 0.047 -0.674 0.269
C7 -0.093 -0.898 1.712
C8 -1.140 -0.357 2.466
C9 -1.231 -0.584 3.829
C10 -0.266 -1.365 4.457
Cl11 -0.379 -1.650 6.161
C12 0.777 -1.924 3.736
C13 0.852 -1.690 2.368
C14 0.592 1.626 -2.156
C15 2.031 1.286 -1.830
C16 2.957 2.453 -1.627
O17 2.415 0.139 -1.753
H18 -1.594 -1.846 -1.879
H19 -3.254 -2.059 -2.669
H20 -3.356 0.268 -3.281
H21 0.043 -0.432 -2.376
H22 -1.300 0.939 0.010
H23 0.766 -1.308 -0.240
H24 -1.904 0.235 1.982
H25 -2.044 -0.169 4.407
H26 1.514 -2.533 4.237
H27 1.664 -2.123 1.799
H28 0.281 2.508 -1.593
H29 0.556 1.903 -3.214
H30 2.710 2.938 -0.682
H31 3.987 2.112 -1.602
H32 2.820 3.193 -2.415

Bonds of each atom but hydrogen, with their lengths:
C1: C2 1.333, H18 1.077, H19 1.079
C2: C1 1.333, O3 1.358, H20 1.080
O3: C2 1.358, C4 1.428
C4: O3 1.428, C5 1.500, C14 1.518, H21 1.093
C5: C4 1.500, C6 1.336, H22 1.085
C6: C5 1.336, C7 1.467, H23 1.085
C7: C6 1.467, C8 1.399, C13 1.397
C8: C7 1.399, C9 1.385, H24 1.081
C9: C8 1.385, C10 1.391, H25 1.080
C10: C9 1.391, Cl11 1.731, C12 1.386
Cl11: C10 1.731
C12: C10 1.386, C13 1.390, H26 1.079
C13: C7 1.397, C12 1.390, H27 1.082
C14: C4 1.518, C15 1.514, H28 1.092, H29 1.094
C15: C14 1.514, C16 1.504, O17 1.212
C16: C15 1.504, H30 1.091, H31 1.085, H32 1.090
O17: C15 1.212

Double bonds: C1=C2, C5=C6, C15=O17
Aromatic bonds: C7:C8, C7:C13, C8:C9, C9:C10, C10:C12, C12:C13

SMILES: C=CO[C@H](/C=C/c1ccc(Cl)cc1)CC(C)=O

---

atom x y z
Si1 -1.849 3.110 -0.810
C2 -0.443 2.142 -1.600
C3 0.138 1.157 -0.641
C4 -0.063 -0.165 -0.706
C5 0.450 -1.163 0.237
C6 0.249 -2.518 -0.021
C7 0.733 -3.469 0.870
N8 1.396 -3.170 1.987
C9 1.587 -1.868 2.233
C10 1.142 -0.847 1.409
H11 -1.367 3.761 0.424
H12 -2.343 4.146 -1.740
H13 -2.953 2.192 -0.469
H14 -0.821 1.636 -2.490
H15 0.317 2.857 -1.925
H16 0.731 1.568 0.169
H17 -0.651 -0.560 -1.529
H18 -0.280 -2.833 -0.909
H19 0.578 -4.523 0.675
H20 2.122 -1.634 3.144
H21 1.330 0.179 1.691

Bonds of each atom but hydrogen, with their lengths:
Si1: C2 1.881, H11 1.476, H12 1.477, H13 1.476
C2: Si1 1.881, C3 1.492, H14 1.091, H15 1.093
C3: C2 1.492, C4 1.339, H16 1.085
C4: C3 1.339, C5 1.466, H17 1.086
C5: C4 1.466, C6 1.394, C10 1.397
C6: C5 1.394, C7 1.390, H18 1.081
C7: C6 1.390, N8 1.333, H19 1.083
N8: C7 1.333, C9 1.339
C9: N8 1.339, C10 1.385, H20 1.082
C10: C5 1.397, C9 1.385, H21 1.081

Double bond: C3=C4
Aromatic bonds: C5:C6, C5:C10, C6:C7, C7:N8, N8:C9, C9:C10

SMILES: [SiH3]C/C=C/c1ccncc1

---

atom x y z
C1 0.413 -2.507 2.887
C2 0.286 -1.218 2.558
C3 0.146 -0.668 1.205
C4 0.018 0.707 1.037
C5 -0.118 1.288 -0.224
C6 -0.127 0.474 -1.350
O7 -0.256 0.921 -2.626
C8 -0.408 2.314 -2.802
C9 0.001 -0.912 -1.203
C10 0.136 -1.468 0.052
H11 0.425 -3.294 2.147
H12 0.510 -2.804 3.920
H13 0.284 -0.481 3.353
H14 0.024 1.347 1.909
H15 -0.214 2.360 -0.307
H16 -1.301 2.682 -2.292
H17 0.467 2.857 -2.439
H18 -0.512 2.472 -3.870
H19 -0.007 -1.526 -2.091
H20 0.235 -2.542 0.139

Bonds of each atom but hydrogen, with their lengths:
C1: C2 1.336, H11 1.080, H12 1.079
C2: C1 1.336, C3 1.467, H13 1.084
C3: C2 1.467, C4 1.391, C10 1.403
C4: C3 1.391, C5 1.395, H14 1.082
C5: C4 1.395, C6 1.389, H15 1.079
C6: C5 1.389, O7 1.358, C9 1.400
O7: C6 1.358, C8 1.412
C8: O7 1.412, H16 1.092, H17 1.092, H18 1.085
C9: C6 1.400, C10 1.379, H19 1.080
C10: C3 1.403, C9 1.379, H20 1.082

Double bond: C1=C2
Aromatic bonds: C3:C4, C3:C10, C4:C5, C5:C6, C6:C9, C9:C10

SMILES: C=Cc1ccc(OC)cc1

---

atom x y z
C1 -0.816 1.900 -1.947
C2 -1.776 1.278 -1.267
O3 -1.642 0.359 -0.270
C4 -0.309 -0.059 0.044
C5 -0.464 -1.289 0.889
C6 -0.196 -2.539 0.501
C7 0.248 -2.985 -0.860
C8 -0.957 -3.302 -1.745
O9 -1.702 -2.146 -2.068
C10 0.468 1.005 0.783
C11 -0.171 1.919 1.616
C12 0.564 2.865 2.323
C13 1.939 2.872 2.185
F14 2.655 3.786 2.862
C15 2.607 1.976 1.371
C16 1.855 1.041 0.668
H17 -1.110 2.587 -2.724
H18 0.236 1.765 -1.758
H19 -2.824 1.452 -1.464
H20 0.202 -0.298 -0.891
H21 -0.833 -1.112 1.892
H22 -0.379 -3.331 1.220
H23 0.862 -3.881 -0.767
H24 0.848 -2.225 -1.361
H25 -1.587 -4.053 -1.258
H26 -0.618 -3.713 -2.694
H27 -1.977 -1.715 -1.253
H28 -1.248 1.904 1.697
H29 0.087 3.589 2.966
H30 3.682 2.020 1.289
H31 2.357 0.332 0.022

Bonds of each atom but hydrogen, with their lengths:
C1: C2 1.331, H17 1.078, H18 1.077
C2: C1 1.331, O3 1.363, H19 1.080
O3: C2 1.363, C4 1.432
C4: O3 1.432, C5 1.500, C10 1.511, H20 1.092
C5: C4 1.500, C6 1.336, H21 1.083
C6: C5 1.336, C7 1.499, H22 1.085
C7: C6 1.499, C8 1.528, H23 1.090, H24 1.090
C8: C7 1.528, O9 1.413, H25 1.095, H26 1.088
O9: C8 1.413, H27 0.962
C10: C4 1.511, C11 1.392, C16 1.392
C11: C10 1.392, C12 1.391, H28 1.080
C12: C11 1.391, C13 1.382, H29 1.079
C13: C12 1.382, F14 1.344, C15 1.383
F14: C13 1.344
C15: C13 1.383, C16 1.391, H30 1.079
C16: C10 1.392, C15 1.391, H31 1.083

Double bonds: C1=C2, C5=C6
Aromatic bonds: C10:C11, C10:C16, C11:C12, C12:C13, C13:C15, C15:C16

SMILES: C=CO[C@H](/C=C\CCO)c1ccc(F)cc1

---

atom x y z
C1 -0.294 -1.802 2.041
C2 0.896 -1.277 1.286
O3 1.884 -0.844 1.833
C4 0.771 -1.266 -0.233
C5 0.048 -0.025 -0.638
N6 -1.193 -0.042 -0.961
N7 -1.633 1.281 -1.106
C8 -0.447 2.120 -1.349
C9 0.614 1.370 -0.550
H10 -0.185 -1.597 3.101
H11 -0.369 -2.879 1.881
H12 -1.209 -1.355 1.651
H13 1.776 -1.280 -0.654
H14 0.203 -2.130 -0.575
H15 -2.323 1.311 -1.842
H16 -0.620 3.137 -1.008
H17 -0.178 2.132 -2.410
H18 0.645 1.692 0.494
H19 1.618 1.455 -0.959

Bonds of each atom but hydrogen, with their lengths:
C1: C2 1.504, H10 1.085, H11 1.091, H12 1.090
C2: C1 1.504, O3 1.209, C4 1.524
O3: C2 1.209
C4: C2 1.524, C5 1.492, H13 1.090, H14 1.089
C5: C4 1.492, N6 1.282, C9 1.508
N6: C5 1.282, N7 1.402
N7: N6 1.402, C8 1.473, H15 1.009
C8: N7 1.473, C9 1.525, H16 1.087, H17 1.095
C9: C5 1.508, C8 1.525, H18 1.093, H19 1.087

Double bonds: C2=O3, C5=N6

SMILES: CC(=O)CC1=NNCC1